# Conformers of O[C@H](/C=C\CCl)Cc1ccccc1 (computed, isolated molecules, atoms numbered as in the SMILES, hydrogens last, from a machine-learned potential, ±0.4 kJ/mol)

conformer,shape,ΔE (kJ/mol)
1,H14-O1-C2-C3 -57°; O1-C2-C3-C4 146°; C3-C4-C5-Cl6 -125°; O1-C2-C7-C8 -170°; C2-C7-C8-C9 -96°,0.0
2,H14-O1-C2-C3 -44°; O1-C2-C3-C4 -27°; C3-C4-C5-Cl6 98°; O1-C2-C7-C8 62°; C2-C7-C8-C9 93°,2.1
3,H14-O1-C2-C3 174°; O1-C2-C3-C4 138°; C3-C4-C5-Cl6 86°; O1-C2-C7-C8 -63°; C2-C7-C8-C9 93°,2.2
4,H14-O1-C2-C3 -55°; O1-C2-C3-C4 135°; C3-C4-C5-Cl6 119°; O1-C2-C7-C8 -171°; C2-C7-C8-C9 -105°,4.7
5,H14-O1-C2-C3 69°; O1-C2-C3-C4 -3°; C3-C4-C5-Cl6 -82°; O1-C2-C7-C8 60°; C2-C7-C8-C9 -88°,5.0